Conformers (calculated, gas phase, atoms numbered as in the SMILES, hydrogens last, from a machine-learned potential, ±0.4 kJ/mol)

C=C[C@H](OC(=O)COc1ccccc1)C(C)=O

conformer	shape	energy above the lowest (kJ/mol)
1	C1-C2-C3-O4 -130°; C2-C3-O4-C5 179°; C3-O4-C5-O6 -5°; O4-C5-C7-O8 6°; C5-C7-O8-C9 -81°	0.0
2	C1-C2-C3-O4 5°; C2-C3-O4-C5 167°; C3-O4-C5-O6 6°; O4-C5-C7-O8 -19°; C5-C7-O8-C9 -70°	0.4
3	C1-C2-C3-O4 3°; C2-C3-O4-C5 141°; C3-O4-C5-O6 2°; O4-C5-C7-O8 -31°; C5-C7-O8-C9 -66°	1.1
4	C1-C2-C3-O4 110°; C2-C3-O4-C5 172°; C3-O4-C5-O6 -7°; O4-C5-C7-O8 -174°; C5-C7-O8-C9 75°	4.1
5	C1-C2-C3-O4 -130°; C2-C3-O4-C5 177°; C3-O4-C5-O6 -6°; O4-C5-C7-O8 171°; C5-C7-O8-C9 180°	6.3

NS(=O)(=O)c1ncnc2c1[C@H](Cc1cc[nH]n1)NCC2

conformer	shape	energy above the lowest (kJ/mol)
1	H21-N1-S2-O3 -169°; N1-S2-C5-N6 31°; C10-C11-C12-C13 -50°; C11-C12-C13-C14 106°; hydrogen bond N18-H···N17 2.23 Å	0.0
2	H21-N1-S2-O3 60°; N1-S2-C5-N6 31°; C10-C11-C12-C13 171°; C11-C12-C13-C14 -95°	1.9
3	H21-N1-S2-O3 27°; N1-S2-C5-N6 40°; C10-C11-C12-C13 -50°; C11-C12-C13-C14 102°; hydrogen bond N18-H···N17 2.24 Å	9.6
4	H21-N1-S2-O3 -164°; N1-S2-C5-N6 -70°; C10-C11-C12-C13 -44°; C11-C12-C13-C14 -80°; hydrogen bond N1-H···N17 2.15 Å	11.3
5	H21-N1-S2-O3 145°; N1-S2-C5-N6 107°; C10-C11-C12-C13 169°; C11-C12-C13-C14 -96°	21.8

C=C[C@H]1N[C@]2(O)C[C@@H](NC(=O)CNN)[C@@]23[C@@H]1[C@@H](C)[C@@H]3Cl

conformer	shape	energy above the lowest (kJ/mol)
1	C1-C2-C3-N4 116°; N4-C5-O6-H26 -154°; C7-C8-N9-C10 -68°; C8-N9-C10-O11 -12°; N9-C10-C12-N13 -28°	0.0
2	C1-C2-C3-N4 11°; N4-C5-O6-H26 22°; C7-C8-N9-C10 -148°; C8-N9-C10-O11 4°; N9-C10-C12-N13 159°; hydrogen bond N9-H···O6 2.10 Å	10.8
3	C1-C2-C3-N4 114°; N4-C5-O6-H26 -87°; C7-C8-N9-C10 -136°; C8-N9-C10-O11 7°; N9-C10-C12-N13 -164°; hydrogen bond N9-H···O6 2.13 Å	13.2
4	C1-C2-C3-N4 2°; N4-C5-O6-H26 42°; C7-C8-N9-C10 -146°; C8-N9-C10-O11 0°; N9-C10-C12-N13 24°; hydrogen bond N9-H···O6 2.19 Å	14.5
5	C1-C2-C3-N4 116°; N4-C5-O6-H26 164°; C7-C8-N9-C10 163°; C8-N9-C10-O11 -12°; N9-C10-C12-N13 -32°	16.0

CN(c1cncs1)[C@]1(Br)C[C@H](F)CCCN[C@@]1(S)S(N)(=O)=O

conformer	shape	energy above the lowest (kJ/mol)
1	C1-N2-C3-C4 -105°; C1-N2-C8-Br9 -60°; N16-C17-S18-H38 53°; N16-C17-S19-N20 41°; C17-S19-N20-H39 90°	0.0
2	C1-N2-C3-C4 -106°; C1-N2-C8-Br9 -57°; N16-C17-S18-H38 49°; N16-C17-S19-N20 -59°; C17-S19-N20-H39 124°	20.7
3	C1-N2-C3-C4 -109°; C1-N2-C8-Br9 -63°; N16-C17-S18-H38 -109°; N16-C17-S19-N20 40°; C17-S19-N20-H39 91°	30.2
4	C1-N2-C3-C4 62°; C1-N2-C8-Br9 -37°; N16-C17-S18-H38 159°; N16-C17-S19-N20 -51°; C17-S19-N20-H39 -69°	33.8
5	C1-N2-C3-C4 -84°; C1-N2-C8-Br9 166°; N16-C17-S18-H38 137°; N16-C17-S19-N20 77°; C17-S19-N20-H39 -64°; hydrogen bond N16-H···O22 1.97 Å	45.9